# Conformers, computed (gas phase, atoms numbered as in the SMILES, hydrogens last, machine-learned potential, ±0.4 kJ/mol)

## COC(=O)[C@H]1C[C@H](OC(F)(F)F)CCC[C@H]1C=O

conformer: shape | relative energy (kJ/mol)
1: C1-O2-C3-O4 -1°; O2-C3-C5-C6 -174°; C6-C7-O8-C9 125°; C7-O8-C9-F10 58°; C15-C16-C17-O18 -13° | 0.0
2: C1-O2-C3-O4 -3°; O2-C3-C5-C6 91°; C6-C7-O8-C9 125°; C7-O8-C9-F10 58°; C15-C16-C17-O18 142° | 0.5
3: C1-O2-C3-O4 0°; O2-C3-C5-C6 28°; C6-C7-O8-C9 128°; C7-O8-C9-F10 178°; C15-C16-C17-O18 -22° | 2.1
4: C1-O2-C3-O4 -1°; O2-C3-C5-C6 51°; C6-C7-O8-C9 101°; C7-O8-C9-F10 -57°; C15-C16-C17-O18 -6° | 3.1
5: C1-O2-C3-O4 -1°; O2-C3-C5-C6 176°; C6-C7-O8-C9 105°; C7-O8-C9-F10 -179°; C15-C16-C17-O18 155° | 3.2

## NC(=O)/C=N/C(=O)CBr

1: H10-N1-C2-O3 179°; N1-C2-C4-N5 0°; C4-N5-C6-O7 -67°; N5-C6-C8-Br9 -68° | 0.0
2: H10-N1-C2-O3 2°; N1-C2-C4-N5 -1°; C4-N5-C6-O7 -52°; N5-C6-C8-Br9 -176° | 6.1

## NC(=O)/C=N\C(=O)CBr

1: H10-N1-C2-O3 178°; N1-C2-C4-N5 -37°; C4-N5-C6-O7 77°; N5-C6-C8-Br9 70°; hydrogen bond N1-H···O7 2.10 Å | 0.0
2: H10-N1-C2-O3 174°; N1-C2-C4-N5 168°; C4-N5-C6-O7 -93°; N5-C6-C8-Br9 81° | 7.5
3: H10-N1-C2-O3 171°; N1-C2-C4-N5 -31°; C4-N5-C6-O7 73°; N5-C6-C8-Br9 -85°; hydrogen bond N1-H···O7 2.05 Å | 8.9